Isomers (computed, isolated molecules, 298.15 K, machine-learned potential, ±0.4 kcal/mol)

C16H21NS2:

| isomer | ΔH relative to the lowest isomer listed (kcal/mol) |
| --- | --- |
| C=Cc1nc(C[C@@H]2CS[C@@H]3[C@@H]4CCC[C@@H]4C[C@H]23)cs1 | 0.0 |
| C=Cc1nc(C[C@@H]2CS[C@@H]3[C@H]4CCC[C@H]4C[C@@H]23)cs1 | 4.3 |
| C=Cc1nc(C[C@@H]2CS[C@@H]3[C@@H]4CCC[C@@H]4C[C@@H]23)cs1 | 4.6 |
| C=Cc1nc(C[C@@H]2CS[C@@H]3[C@@H]2C[C@@H]2CCC[C@@H]23)cs1 | 5.9 |

C5H9NO4:

| isomer | ΔH relative to the lowest isomer listed (kcal/mol) |
| --- | --- |
| COC/C=C/[C@@H](O)[N+](=O)[O-] | 0.0 |
| COC[C@@H](O)/C=C/[N+](=O)[O-] | 1.2 |